Isomers (calculated, gas phase, 298.15 K):

C10H12N2O2 (±0.2 kcal/mol):

isomer: ΔH relative to the lowest isomer listed (kcal/mol)
C=C[C@@H](N/C=C\c1ccco1)C(N)=O: 0.0
C=C[C@@H](N/C=C/c1ccco1)C(N)=O: 1.3

C7H10F3NO2 (±0.6 kcal/mol):

CC(=O)N1CCO[C@@H](C(F)(F)F)C1: 19.1
CC(=O)[C@@H]1CN(C(F)(F)F)CCO1: 27.8
O=C(O)C1CCN(C(F)(F)F)CC1: 0.0

C17H23NO (±0.3 kcal/mol):

CC(=O)c1cccc([C@@H](C)[C@@H]2CC[C@@H]3NCC[C@@H]23)c1: 9.5
CC(=O)c1cccc([C@@H](C)[C@@H]2CC[C@H]3NCC[C@H]23)c1: 12.4
CC(=O)c1cccc([C@@H](C)[C@H]2CC[C@@H]3NCC[C@@H]23)c1: 12.8
CC(=O)c1cccc([C@@H](C)[C@@H]2CC[C@H]3NCC[C@@H]23)c1: 0.0

C7H10N2OS (±0.2 kcal/mol):

C#C[C@@H]1C[C@@H](/C=N\O)SCN1: 1.0
C#C[C@@H]1C[C@H](/C=N/O)SCN1: 0.0
C#C[C@@H]1C[C@H](/C=N\O)SCN1: 0.5
C#C[C@@H]1C[C@@H](/C=N/O)SCN1: 1.5

C6H14BNO3Si (±0.2 kcal/mol):

C[Si](C)(C)/C=N\C(=O)CB(O)O: 0.0
C[Si](C)(C)/C=N/C(=O)CB(O)O: 0.0

C11H13NO3 (±0.2 kcal/mol):

Nc1ccc([C@@H](O)/C=C/C(=O)CO)cc1: 0.0
Nc1ccc([C@@H](O)/C=C\C(=O)CO)cc1: 1.7